## Computed conformers (gas phase, atoms numbered as in the SMILES, hydrogens last, machine-learned potential, ±0.4 kJ/mol)

### CO[C@@](O)(CF)CCC#N

| conformer | shape | relative energy (kJ/mol) |
| --- | --- | --- |
| 1 | C1-O2-C3-O4 -62°; O2-C3-O4-H14 -65°; O2-C3-C5-F6 53°; O2-C3-C7-C8 44°; C3-C7-C8-C9 59° | 0.0 |
| 2 | C1-O2-C3-O4 -61°; O2-C3-O4-H14 91°; O2-C3-C5-F6 -83°; O2-C3-C7-C8 59°; C3-C7-C8-C9 179° | 6.9 |
| 3 | C1-O2-C3-O4 -56°; O2-C3-O4-H14 -69°; O2-C3-C5-F6 166°; O2-C3-C7-C8 45°; C3-C7-C8-C9 59° | 7.4 |
| 4 | C1-O2-C3-O4 57°; O2-C3-O4-H14 67°; O2-C3-C5-F6 -72°; O2-C3-C7-C8 173°; C3-C7-C8-C9 -177° | 9.7 |
| 5 | C1-O2-C3-O4 -66°; O2-C3-O4-H14 -55°; O2-C3-C5-F6 55°; O2-C3-C7-C8 54°; C3-C7-C8-C9 180° | 10.6 |

### Cc1cccc(C(N)=O)c1C(F)(F)F

| conformer | shape | relative energy (kJ/mol) |
| --- | --- | --- |
| 1 | C5-C6-C7-N8 -117°; C6-C7-N8-H21 -16°; C6-C10-C11-F12 -92° | 0.0 |
| 2 | C5-C6-C7-N8 69°; C6-C7-N8-H21 20°; C6-C10-C11-F12 17° | 0.9 |

### O=Cc1cnncn1

| conformer | shape | relative energy (kJ/mol) |
| --- | --- | --- |
| 1 | O1-C2-C3-C4 -1° | 0.0 |
| 2 | O1-C2-C3-C4 -180° | 16.7 |

### C[Si](C)(C)C1(C(=O)[C@@H]2NC[C@H](NO)O2)CC1

| conformer | shape | relative energy (kJ/mol) |
| --- | --- | --- |
| 1 | C1-Si2-C5-C6 -68°; Si2-C5-C6-O7 11°; C5-C6-C8-N9 -164°; C10-C11-N12-O13 -55°; C11-N12-O13-H32 130° | 0.0 |
| 2 | C1-Si2-C5-C6 -62°; Si2-C5-C6-O7 144°; C5-C6-C8-N9 -163°; C10-C11-N12-O13 -56°; C11-N12-O13-H32 130° | 2.9 |
| 3 | C1-Si2-C5-C6 50°; Si2-C5-C6-O7 89°; C5-C6-C8-N9 -100°; C10-C11-N12-O13 179°; C11-N12-O13-H32 -127°; hydrogen bond N12-H···O7 2.16 Å | 4.4 |
| 4 | C1-Si2-C5-C6 51°; Si2-C5-C6-O7 80°; C5-C6-C8-N9 -87°; C10-C11-N12-O13 -56°; C11-N12-O13-H32 -40°; hydrogen bond O13-H···O7 1.92 Å | 5.0 |
| 5 | C1-Si2-C5-C6 -60°; Si2-C5-C6-O7 142°; C5-C6-C8-N9 -165°; C10-C11-N12-O13 176°; C11-N12-O13-H32 114°; hydrogen bond N9-H···O7 2.12 Å | 5.3 |

### Cc1nnc(C(C)C)o1

| conformer | shape | relative energy (kJ/mol) |
| --- | --- | --- |
| 1 | N4-C5-C6-C7 -119° | 0.0 |
| 2 | N4-C5-C6-C7 117° | 0.6 |
| 3 | N4-C5-C6-C7 -61° | 4.3 |

### C=C[C@@H](O/C=C/O)c1ccncc1

| conformer | shape | relative energy (kJ/mol) |
| --- | --- | --- |
| 1 | C1-C2-C3-O4 -130°; C2-C3-O4-C5 -162°; C3-O4-C5-C6 -6°; C5-C6-O7-H20 -1°; C2-C3-C8-C9 -86° | 0.0 |
| 2 | C1-C2-C3-O4 -1°; C2-C3-O4-C5 -172°; C3-O4-C5-C6 126°; C5-C6-O7-H20 -1°; C2-C3-C8-C9 100° | 0.1 |
| 3 | C1-C2-C3-O4 122°; C2-C3-O4-C5 -70°; C3-O4-C5-C6 133°; C5-C6-O7-H20 1°; C2-C3-C8-C9 -121° | 0.3 |
| 4 | C1-C2-C3-O4 2°; C2-C3-O4-C5 -166°; C3-O4-C5-C6 -4°; C5-C6-O7-H20 144°; C2-C3-C8-C9 89° | 1.1 |
| 5 | C1-C2-C3-O4 133°; C2-C3-O4-C5 -75°; C3-O4-C5-C6 2°; C5-C6-O7-H20 2°; C2-C3-C8-C9 -116° | 2.4 |